## Calculated conformers (isolated molecules, atoms numbered as in the SMILES, hydrogens last, ±0.4 kJ/mol)

### CP(C)C(=O)Cc1cccs1

{"conformer": "1", "shape": "C1-P2-C4-O5 3°; P2-C4-C6-C7 46°; C4-C6-C7-C8 -94°", "energy_above_the_lowest_kj_per_mol": 0.00}
{"conformer": "2", "shape": "C1-P2-C4-O5 141°; P2-C4-C6-C7 -50°; C4-C6-C7-C8 -40°", "energy_above_the_lowest_kj_per_mol": 1.96}
{"conformer": "3", "shape": "C1-P2-C4-O5 33°; P2-C4-C6-C7 -54°; C4-C6-C7-C8 -53°", "energy_above_the_lowest_kj_per_mol": 2.06}

### C/C(=C\CO)CC(=O)O

{"conformer": "1", "shape": "C2-C3-C4-O5 -116°; C3-C4-O5-H16 53°; C1-C2-C6-C7 70°; C2-C6-C7-O8 6°; C6-C7-O9-H19 -179°", "energy_above_the_lowest_kj_per_mol": 0.00}
{"conformer": "2", "shape": "C2-C3-C4-O5 121°; C3-C4-O5-H16 -55°; C1-C2-C6-C7 68°; C2-C6-C7-O8 4°; C6-C7-O9-H19 -179°", "energy_above_the_lowest_kj_per_mol": 1.07}
{"conformer": "3", "shape": "C2-C3-C4-O5 -133°; C3-C4-O5-H16 -170°; C1-C2-C6-C7 -68°; C2-C6-C7-O8 -4°; C6-C7-O9-H19 179°", "energy_above_the_lowest_kj_per_mol": 4.71}

### NC(=O)NN[C@H](C(=O)C1CC1)c1cncc2cc3nn[nH]c3cc12

{"conformer": "1", "shape": "H25-N1-C2-O3 -151°; N1-C2-N4-N5 173°; C2-N4-N5-C6 -82°; N4-N5-C6-C7 -58°; N5-C6-C7-O8 -9°; hydrogen bond N4-H···O8 2.25 Å", "energy_above_the_lowest_kj_per_mol": 0.00}
{"conformer": "2", "shape": "H25-N1-C2-O3 15°; N1-C2-N4-N5 -169°; C2-N4-N5-C6 -96°; N4-N5-C6-C7 -69°; N5-C6-C7-O8 -3°", "energy_above_the_lowest_kj_per_mol": 5.29}
{"conformer": "3", "shape": "H25-N1-C2-O3 -157°; N1-C2-N4-N5 15°; C2-N4-N5-C6 59°; N4-N5-C6-C7 -139°; N5-C6-C7-O8 14°; hydrogen bond N5-H···O8 2.10 Å", "energy_above_the_lowest_kj_per_mol": 12.74}
{"conformer": "4", "shape": "H25-N1-C2-O3 -153°; N1-C2-N4-N5 170°; C2-N4-N5-C6 89°; N4-N5-C6-C7 -159°; N5-C6-C7-O8 -118°", "energy_above_the_lowest_kj_per_mol": 19.35}
{"conformer": "5", "shape": "H25-N1-C2-O3 150°; N1-C2-N4-N5 -170°; C2-N4-N5-C6 -102°; N4-N5-C6-C7 157°; N5-C6-C7-O8 -15°", "energy_above_the_lowest_kj_per_mol": 24.44}

### COC(=O)[C@H]1C[C@](Br)(OCN)C[C@H]2N[C@]21C

{"conformer": "1", "shape": "C1-O2-C3-O4 1°; O2-C3-C5-C6 57°; C6-C7-O9-C10 53°; C7-O9-C10-N11 168°; O9-C10-N11-H25 -60°", "energy_above_the_lowest_kj_per_mol": 0.00}
{"conformer": "2", "shape": "C1-O2-C3-O4 1°; O2-C3-C5-C6 53°; C6-C7-O9-C10 172°; C7-O9-C10-N11 -112°; O9-C10-N11-H25 63°", "energy_above_the_lowest_kj_per_mol": 1.56}
{"conformer": "3", "shape": "C1-O2-C3-O4 -1°; O2-C3-C5-C6 160°; C6-C7-O9-C10 -174°; C7-O9-C10-N11 -160°; O9-C10-N11-H25 61°", "energy_above_the_lowest_kj_per_mol": 4.05}
{"conformer": "4", "shape": "C1-O2-C3-O4 -1°; O2-C3-C5-C6 -141°; C6-C7-O9-C10 -174°; C7-O9-C10-N11 -160°; O9-C10-N11-H25 61°", "energy_above_the_lowest_kj_per_mol": 5.59}
{"conformer": "5", "shape": "C1-O2-C3-O4 1°; O2-C3-C5-C6 -51°; C6-C7-O9-C10 -174°; C7-O9-C10-N11 -162°; O9-C10-N11-H25 61°", "energy_above_the_lowest_kj_per_mol": 6.83}

### COC(=O)[C@H]1C[C@@](Br)(OCN)C[C@H]2N[C@]21C

{"conformer": "1", "shape": "C1-O2-C3-O4 0°; O2-C3-C5-C6 51°; C6-C7-O9-C10 -50°; C7-O9-C10-N11 -161°; O9-C10-N11-H25 60°", "energy_above_the_lowest_kj_per_mol": 0.00}
{"conformer": "2", "shape": "C1-O2-C3-O4 0°; O2-C3-C5-C6 51°; C6-C7-O9-C10 -62°; C7-O9-C10-N11 -114°; O9-C10-N11-H25 -58°", "energy_above_the_lowest_kj_per_mol": 1.04}
{"conformer": "3", "shape": "C1-O2-C3-O4 -1°; O2-C3-C5-C6 163°; C6-C7-O9-C10 -50°; C7-O9-C10-N11 -161°; O9-C10-N11-H25 -61°", "energy_above_the_lowest_kj_per_mol": 1.39}
{"conformer": "4", "shape": "C1-O2-C3-O4 -1°; O2-C3-C5-C6 166°; C6-C7-O9-C10 -178°; C7-O9-C10-N11 124°; O9-C10-N11-H25 58°", "energy_above_the_lowest_kj_per_mol": 3.70}
{"conformer": "5", "shape": "C1-O2-C3-O4 -2°; O2-C3-C5-C6 142°; C6-C7-O9-C10 -51°; C7-O9-C10-N11 -162°; O9-C10-N11-H25 -60°", "energy_above_the_lowest_kj_per_mol": 4.80}

### CC(=O)C[C@H]1C=CC2=CC=C[C@H]21

{"conformer": "1", "shape": "C1-C2-C4-C5 162°; C2-C4-C5-C6 174°", "energy_above_the_lowest_kj_per_mol": 0.00}
{"conformer": "2", "shape": "C1-C2-C4-C5 -169°; C2-C4-C5-C6 66°", "energy_above_the_lowest_kj_per_mol": 2.44}
{"conformer": "3", "shape": "C1-C2-C4-C5 84°; C2-C4-C5-C6 65°", "energy_above_the_lowest_kj_per_mol": 11.18}